# Conformers of C=C[C@H](C)N/C=C/CO (calculated, gas phase, atoms numbered as in the SMILES, hydrogens last, ±0.4 kJ/mol)

{"conformer": "1", "shape": "C1-C2-C3-C4 -118°; C2-C3-N5-C6 -67°; C3-N5-C6-C7 -15°; C6-C7-C8-O9 -116°; C7-C8-O9-H22 44°", "delta_e_kj_per_mol": 0.00}
{"conformer": "2", "shape": "C1-C2-C3-C4 0°; C2-C3-N5-C6 -163°; C3-N5-C6-C7 14°; C6-C7-C8-O9 -112°; C7-C8-O9-H22 47°", "delta_e_kj_per_mol": 0.80}
{"conformer": "3", "shape": "C1-C2-C3-C4 -6°; C2-C3-N5-C6 -71°; C3-N5-C6-C7 -14°; C6-C7-C8-O9 112°; C7-C8-O9-H22 -48°", "delta_e_kj_per_mol": 2.14}
{"conformer": "4", "shape": "C1-C2-C3-C4 -122°; C2-C3-N5-C6 -63°; C3-N5-C6-C7 149°; C6-C7-C8-O9 -112°; C7-C8-O9-H22 47°", "delta_e_kj_per_mol": 3.01}
{"conformer": "5", "shape": "C1-C2-C3-C4 -114°; C2-C3-N5-C6 -167°; C3-N5-C6-C7 13°; C6-C7-C8-O9 116°; C7-C8-O9-H22 -49°", "delta_e_kj_per_mol": 4.72}